**Computed conformers (isolated molecules, atoms numbered as in the SMILES, hydrogens last, machine-learned potential, ±0.1 kcal/mol)**

COc1ccc(/C=C\C=N\C(C)C)cc1

{"conformer": "1", "shape": "C1-O2-C3-C4 -179°; C5-C6-C7-C8 141°; C7-C8-C9-N10 176°; C9-N10-C11-C12 123°", "energy_above_the_lowest_kcal_per_mol": 0.00}
{"conformer": "2", "shape": "C1-O2-C3-C4 -179°; C5-C6-C7-C8 -39°; C7-C8-C9-N10 173°; C9-N10-C11-C12 118°", "energy_above_the_lowest_kcal_per_mol": 0.02}
{"conformer": "3", "shape": "C1-O2-C3-C4 1°; C5-C6-C7-C8 -40°; C7-C8-C9-N10 176°; C9-N10-C11-C12 -115°", "energy_above_the_lowest_kcal_per_mol": 0.02}
{"conformer": "4", "shape": "C1-O2-C3-C4 -180°; C5-C6-C7-C8 -39°; C7-C8-C9-N10 175°; C9-N10-C11-C12 -118°", "energy_above_the_lowest_kcal_per_mol": 0.03}

O=[N+]([O-])CNS(=O)(=O)CBr

{"conformer": "1", "shape": "O1-N2-C4-N5 8°; N2-C4-N5-S6 -88°; C4-N5-S6-O7 -151°; N5-S6-C9-Br10 59°", "energy_above_the_lowest_kcal_per_mol": 0.00}
{"conformer": "2", "shape": "O1-N2-C4-N5 -169°; N2-C4-N5-S6 80°; C4-N5-S6-O7 -142°; N5-S6-C9-Br10 -60°", "energy_above_the_lowest_kcal_per_mol": 1.12}
{"conformer": "3", "shape": "O1-N2-C4-N5 -177°; N2-C4-N5-S6 -93°; C4-N5-S6-O7 -158°; N5-S6-C9-Br10 178°", "energy_above_the_lowest_kcal_per_mol": 1.83}